Calculated tautomeric equilibria (isolated molecules, 298.15 K, machine-learned potential, ±2 kJ/mol):

tautomer A: tautomer B; ΔH (A to B) (kJ/mol); ΔG (A to B) (kJ/mol)
O=C(O)CNS(=O)(=O)C[N+](=O)[O-]: O=[N+]([O-])CS(=O)(=O)NC=C(O)O; 83.6; 84.5
O=C(O)CNS(=O)(=O)C[N+](=O)[O-]: O=C(O)CNS(=O)(=O)C=[N+]([O-])O; 57.7; 55.6
O=C(O)CNS(=O)(=O)C[N+](=O)[O-]: O=S(=O)(C=[N+]([O-])O)NC=C(O)O; 157.6; 157.9